# Calculated vibrations (isolated molecules, harmonic)

## CC(C)[C@@H]1COC(=O)[C@@H]1CC#N, C9H13NO2

Frequencies (harmonic, cm-1): 56, 82, 105, 129, 179, 199, 230, 237, 265, 291, 307, 369, 374, 420, 478, 519, 590, 618, 723, 748, 782, 858, 914, 922, 938, 961, 979, 989, 1002, 1054, 1085, 1138, 1146, 1166, 1188, 1217, 1239, 1256, 1257, 1301, 1329, 1356, 1380, 1392, 1399, 1407, 1418, 1436, 1479, 1494, 1505, 1515, 1516, 1533, 1844, 2298, 3031, 3032, 3034, 3038, 3064, 3079, 3081, 3105, 3111, 3115, 3119, 3128, 3138
Zero-point energy: 132.5 kcal/mol
Entropy at 298.15 K (vibrations below 60 cm^-1 counted as 60): 447.4 J/(mol K)
Rotational constants (GHz): 1.060, 0.899, 0.609

## CC(C)[C@@H]1COC(=O)[C@H]1CC#N, C9H13NO2

Frequencies (harmonic, cm-1): 33, 62, 83, 112, 166, 182, 240, 244, 273, 287, 324, 353, 374, 403, 461, 532, 561, 628, 681, 736, 810, 843, 889, 933, 937, 972, 985, 994, 1044, 1070, 1089, 1129, 1166, 1184, 1200, 1206, 1232, 1259, 1274, 1310, 1335, 1354, 1363, 1383, 1395, 1410, 1425, 1428, 1470, 1496, 1503, 1514, 1522, 1530, 1846, 2299, 3004, 3031, 3032, 3034, 3040, 3048, 3075, 3106, 3109, 3115, 3118, 3130, 3138
Zero-point energy: 132.3 kcal/mol
Entropy at 298.15 K (vibrations below 60 cm^-1 counted as 60): 454.2 J/(mol K)
Rotational constants (GHz): 1.177, 0.788, 0.588

## C#C[C@@H]1C(=O)NC(=O)[C@H]1C=C, C8H7NO2

Frequencies (harmonic, cm-1): 46, 102, 116, 133, 162, 196, 294, 368, 409, 458, 481, 526, 602, 632, 639, 660, 664, 667, 672, 748, 905, 920, 948, 988, 1024, 1030, 1070, 1162, 1193, 1219, 1254, 1316, 1323, 1342, 1376, 1378, 1462, 1694, 1811, 1853, 2187, 3025, 3041, 3151, 3178, 3244, 3462, 3620
Zero-point energy: 84.0 kcal/mol
Entropy at 298.15 K (vibrations below 60 cm^-1 counted as 60): 414.7 J/(mol K)
Rotational constants (GHz): 1.325, 1.155, 0.691